Computed bond dissociation enthalpy by substituent (gas phase, 298.15 K, ±2 kJ/mol)

{"substituent": "tert-butyl", "molecule": "C=Cc1cnc(C(C)(C)C)nc1", "product": "C=Cc1[c]nc(C(C)(C)C)nc1 + [H]", "bond_dissociation_enthalpy_kj_per_mol": 437.7}
{"substituent": "dimethylamino", "molecule": "C=Cc1cnc(N(C)C)nc1", "product": "C=Cc1[c]nc(N(C)C)nc1 + [H]", "bond_dissociation_enthalpy_kj_per_mol": 437.9}
{"substituent": "isopropyl", "molecule": "C=Cc1cnc(C(C)C)nc1", "product": "C=Cc1[c]nc(C(C)C)nc1 + [H]", "bond_dissociation_enthalpy_kj_per_mol": 438.3}
{"substituent": "phenyl", "molecule": "C=Cc1cnc(-c2ccccc2)nc1", "product": "C=Cc1[c]nc(-c2ccccc2)nc1 + [H]", "bond_dissociation_enthalpy_kj_per_mol": 438.6}
{"substituent": "acetyl", "molecule": "C=Cc1cnc(C(C)=O)nc1", "product": "C=Cc1[c]nc(C(C)=O)nc1 + [H]", "bond_dissociation_enthalpy_kj_per_mol": 439.4}
{"substituent": "aminomethyl", "molecule": "C=Cc1cnc(CN)nc1", "product": "C=Cc1[c]nc(CN)nc1 + [H]", "bond_dissociation_enthalpy_kj_per_mol": 439.6}
{"substituent": "benzyl", "molecule": "C=Cc1cnc(Cc2ccccc2)nc1", "product": "C=Cc1[c]nc(Cc2ccccc2)nc1 + [H]", "bond_dissociation_enthalpy_kj_per_mol": 440.3}
{"substituent": "carbamoyl", "molecule": "C=Cc1cnc(C(N)=O)nc1", "product": "C=Cc1[c]nc(C(N)=O)nc1 + [H]", "bond_dissociation_enthalpy_kj_per_mol": 440.6}
{"substituent": "methoxycarbonyl", "molecule": "C=Cc1cnc(C(=O)OC)nc1", "product": "C=Cc1[c]nc(C(=O)OC)nc1 + [H]", "bond_dissociation_enthalpy_kj_per_mol": 440.7}
{"substituent": "methylthio", "molecule": "C=Cc1cnc(SC)nc1", "product": "C=Cc1[c]nc(SC)nc1 + [H]", "bond_dissociation_enthalpy_kj_per_mol": 440.9}
{"substituent": "methoxy", "molecule": "C=Cc1cnc(OC)nc1", "product": "C=Cc1[c]nc(OC)nc1 + [H]", "bond_dissociation_enthalpy_kj_per_mol": 440.9}
{"substituent": "H", "molecule": "C=Cc1cncnc1", "product": "C=Cc1[c]ncnc1 + [H]", "bond_dissociation_enthalpy_kj_per_mol": 441.1}
{"substituent": "amino", "molecule": "C=Cc1cnc(N)nc1", "product": "C=Cc1[c]nc(N)nc1 + [H]", "bond_dissociation_enthalpy_kj_per_mol": 441.4}
{"substituent": "ethynyl", "molecule": "C#Cc1ncc(C=C)cn1", "product": "C#Cc1n[c]c(C=C)cn1 + [H]", "bond_dissociation_enthalpy_kj_per_mol": 441.5}
{"substituent": "hydroxymethyl", "molecule": "C=Cc1cnc(CO)nc1", "product": "C=Cc1[c]nc(CO)nc1 + [H]", "bond_dissociation_enthalpy_kj_per_mol": 442.0}
{"substituent": "mercapto", "molecule": "C=Cc1cnc(S)nc1", "product": "C=Cc1[c]nc(S)nc1 + [H]", "bond_dissociation_enthalpy_kj_per_mol": 442.7}
{"substituent": "acetamido", "molecule": "C=Cc1cnc(NC(C)=O)nc1", "product": "C=Cc1[c]nc(NC(C)=O)nc1 + [H]", "bond_dissociation_enthalpy_kj_per_mol": 442.8}
{"substituent": "vinyl", "molecule": "C=Cc1cnc(C=C)nc1", "product": "C=Cc1[c]nc(C=C)nc1 + [H]", "bond_dissociation_enthalpy_kj_per_mol": 443.5}
{"substituent": "carboxy", "molecule": "C=Cc1cnc(C(=O)O)nc1", "product": "C=Cc1[c]nc(C(=O)O)nc1 + [H]", "bond_dissociation_enthalpy_kj_per_mol": 443.6}
{"substituent": "ethyl", "molecule": "C=Cc1cnc(CC)nc1", "product": "C=Cc1[c]nc(CC)nc1 + [H]", "bond_dissociation_enthalpy_kj_per_mol": 443.6}
{"substituent": "methyl", "molecule": "C=Cc1cnc(C)nc1", "product": "C=Cc1[c]nc(C)nc1 + [H]", "bond_dissociation_enthalpy_kj_per_mol": 443.7}
{"substituent": "cyclopropyl", "molecule": "C=Cc1cnc(C2CC2)nc1", "product": "C=Cc1[c]nc(C2CC2)nc1 + [H]", "bond_dissociation_enthalpy_kj_per_mol": 444.1}
{"substituent": "bromo", "molecule": "C=Cc1cnc(Br)nc1", "product": "C=Cc1[c]nc(Br)nc1 + [H]", "bond_dissociation_enthalpy_kj_per_mol": 444.7}
{"substituent": "chloro", "molecule": "C=Cc1cnc(Cl)nc1", "product": "C=Cc1[c]nc(Cl)nc1 + [H]", "bond_dissociation_enthalpy_kj_per_mol": 444.9}
{"substituent": "methylsulfonyl", "molecule": "C=Cc1cnc(S(C)(=O)=O)nc1", "product": "C=Cc1[c]nc(S(C)(=O)=O)nc1 + [H]", "bond_dissociation_enthalpy_kj_per_mol": 445.4}
{"substituent": "acetoxy", "molecule": "C=Cc1cnc(OC(C)=O)nc1", "product": "C=Cc1[c]nc(OC(C)=O)nc1 + [H]", "bond_dissociation_enthalpy_kj_per_mol": 445.6}
{"substituent": "cyano", "molecule": "C=Cc1cnc(C#N)nc1", "product": "C=Cc1[c]nc(C#N)nc1 + [H]", "bond_dissociation_enthalpy_kj_per_mol": 446.0}
{"substituent": "formyl", "molecule": "C=Cc1cnc(C=O)nc1", "product": "C=Cc1[c]nc(C=O)nc1 + [H]", "bond_dissociation_enthalpy_kj_per_mol": 446.4}
{"substituent": "fluoro", "molecule": "C=Cc1cnc(F)nc1", "product": "C=Cc1[c]nc(F)nc1 + [H]", "bond_dissociation_enthalpy_kj_per_mol": 447.4}
{"substituent": "hydroxy", "molecule": "C=Cc1cnc(O)nc1", "product": "C=Cc1[c]nc(O)nc1 + [H]", "bond_dissociation_enthalpy_kj_per_mol": 447.6}
{"substituent": "trifluoromethyl", "molecule": "C=Cc1cnc(C(F)(F)F)nc1", "product": "C=Cc1[c]nc(C(F)(F)F)nc1 + [H]", "bond_dissociation_enthalpy_kj_per_mol": 450.2}
{"substituent": "nitro", "molecule": "C=Cc1cnc([N+](=O)[O-])nc1", "product": "C=Cc1[c]nc([N+](=O)[O-])nc1 + [H]", "bond_dissociation_enthalpy_kj_per_mol": 454.1}

{"substituent": "dihydroxyboryl", "molecule": "O=C(CB(O)O)NO", "product": "[NH]C(=O)CB(O)O + [OH]", "bond_dissociation_enthalpy_kj_per_mol": 289.3}
{"substituent": "methyl", "molecule": "CCC(=O)NO", "product": "CCC([NH])=O + [OH]", "bond_dissociation_enthalpy_kj_per_mol": 292.4}
{"substituent": "trimethylsilyl", "molecule": "C[Si](C)(C)CC(=O)NO", "product": "C[Si](C)(C)CC([NH])=O + [OH]", "bond_dissociation_enthalpy_kj_per_mol": 292.5}
{"substituent": "4-cyanophenyl", "molecule": "N#Cc1ccc(CC(=O)NO)cc1", "product": "N#Cc1ccc(CC([NH])=O)cc1 + [OH]", "bond_dissociation_enthalpy_kj_per_mol": 293.5}
{"substituent": "H", "molecule": "CC(=O)NO", "product": "CC([NH])=O + [OH]", "bond_dissociation_enthalpy_kj_per_mol": 294.1}
{"substituent": "dimethylphosphino", "molecule": "CP(C)CC(=O)NO", "product": "CP(C)CC([NH])=O + [OH]", "bond_dissociation_enthalpy_kj_per_mol": 294.5}
{"substituent": "cyclopropyl", "molecule": "O=C(CC1CC1)NO", "product": "[NH]C(=O)CC1CC1 + [OH]", "bond_dissociation_enthalpy_kj_per_mol": 294.5}
{"substituent": "cyclobutyl", "molecule": "O=C(CC1CCC1)NO", "product": "[NH]C(=O)CC1CCC1 + [OH]", "bond_dissociation_enthalpy_kj_per_mol": 294.5}
{"substituent": "4-nitrophenyl", "molecule": "O=C(Cc1ccc([N+](=O)[O-])cc1)NO", "product": "[NH]C(=O)Cc1ccc([N+](=O)[O-])cc1 + [OH]", "bond_dissociation_enthalpy_kj_per_mol": 295.1}
{"substituent": "ethyl", "molecule": "CCCC(=O)NO", "product": "CCCC([NH])=O + [OH]", "bond_dissociation_enthalpy_kj_per_mol": 295.3}
{"substituent": "acetoxy", "molecule": "CC(=O)OCC(=O)NO", "product": "CC(=O)OCC([NH])=O + [OH]", "bond_dissociation_enthalpy_kj_per_mol": 296.0}
{"substituent": "hydroxymethyl", "molecule": "O=C(CCO)NO", "product": "[NH]C(=O)CCO + [OH]", "bond_dissociation_enthalpy_kj_per_mol": 296.1}
{"substituent": "4-(trifluoromethyl)phenyl", "molecule": "O=C(Cc1ccc(C(F)(F)F)cc1)NO", "product": "[NH]C(=O)Cc1ccc(C(F)(F)F)cc1 + [OH]", "bond_dissociation_enthalpy_kj_per_mol": 296.3}
{"substituent": "isopropyl", "molecule": "CC(C)CC(=O)NO", "product": "CC(C)CC([NH])=O + [OH]", "bond_dissociation_enthalpy_kj_per_mol": 296.3}
{"substituent": "allyl", "molecule": "C=CCCC(=O)NO", "product": "C=CCCC([NH])=O + [OH]", "bond_dissociation_enthalpy_kj_per_mol": 296.4}
{"substituent": "trifluoromethyl", "molecule": "O=C(CC(F)(F)F)NO", "product": "[NH]C(=O)CC(F)(F)F + [OH]", "bond_dissociation_enthalpy_kj_per_mol": 296.5}
{"substituent": "tert-butyl", "molecule": "CC(C)(C)CC(=O)NO", "product": "CC(C)(C)CC([NH])=O + [OH]", "bond_dissociation_enthalpy_kj_per_mol": 296.5}
{"substituent": "difluoromethyl", "molecule": "O=C(CC(F)F)NO", "product": "[NH]C(=O)CC(F)F + [OH]", "bond_dissociation_enthalpy_kj_per_mol": 297.1}
{"substituent": "methylthio", "molecule": "CSCC(=O)NO", "product": "CSCC([NH])=O + [OH]", "bond_dissociation_enthalpy_kj_per_mol": 297.1}
{"substituent": "4-chlorophenyl", "molecule": "O=C(Cc1ccc(Cl)cc1)NO", "product": "[NH]C(=O)Cc1ccc(Cl)cc1 + [OH]", "bond_dissociation_enthalpy_kj_per_mol": 297.2}
{"substituent": "vinyl", "molecule": "C=CCC(=O)NO", "product": "C=CCC([NH])=O + [OH]", "bond_dissociation_enthalpy_kj_per_mol": 297.5}
{"substituent": "isopropenyl", "molecule": "C=C(C)CC(=O)NO", "product": "C=C(C)CC([NH])=O + [OH]", "bond_dissociation_enthalpy_kj_per_mol": 298.2}
{"substituent": "phenyl", "molecule": "O=C(Cc1ccccc1)NO", "product": "[NH]C(=O)Cc1ccccc1 + [OH]", "bond_dissociation_enthalpy_kj_per_mol": 298.4}
{"substituent": "mercapto", "molecule": "O=C(CS)NO", "product": "[NH]C(=O)CS + [OH]", "bond_dissociation_enthalpy_kj_per_mol": 298.7}
{"substituent": "4-methylphenyl", "molecule": "Cc1ccc(CC(=O)NO)cc1", "product": "Cc1ccc(CC([NH])=O)cc1 + [OH]", "bond_dissociation_enthalpy_kj_per_mol": 298.8}
{"substituent": "bromo", "molecule": "O=C(CBr)NO", "product": "[NH]C(=O)CBr + [OH]", "bond_dissociation_enthalpy_kj_per_mol": 299.1}
{"substituent": "4-aminophenyl", "molecule": "Nc1ccc(CC(=O)NO)cc1", "product": "[NH]C(=O)Cc1ccc(N)cc1 + [OH]", "bond_dissociation_enthalpy_kj_per_mol": 299.3}
{"substituent": "amino", "molecule": "NCC(=O)NO", "product": "[NH]C(=O)CN + [OH]", "bond_dissociation_enthalpy_kj_per_mol": 299.5}
{"substituent": "nitro", "molecule": "O=C(C[N+](=O)[O-])NO", "product": "[NH]C(=O)C[N+](=O)[O-] + [OH]", "bond_dissociation_enthalpy_kj_per_mol": 299.5}
{"substituent": "methoxymethyl", "molecule": "COCCC(=O)NO", "product": "COCCC([NH])=O + [OH]", "bond_dissociation_enthalpy_kj_per_mol": 300.6}
{"substituent": "2-hydroxyethyl", "molecule": "O=C(CCCO)NO", "product": "[NH]C(=O)CCCO + [OH]", "bond_dissociation_enthalpy_kj_per_mol": 300.8}
{"substituent": "acetamido", "molecule": "CC(=O)NCC(=O)NO", "product": "CC(=O)NCC([NH])=O + [OH]", "bond_dissociation_enthalpy_kj_per_mol": 301.5}
{"substituent": "chloro", "molecule": "O=C(CCl)NO", "product": "[NH]C(=O)CCl + [OH]", "bond_dissociation_enthalpy_kj_per_mol": 301.8}
{"substituent": "propynyl", "molecule": "CC#CCC(=O)NO", "product": "CC#CCC([NH])=O + [OH]", "bond_dissociation_enthalpy_kj_per_mol": 303.1}
{"substituent": "oxiranyl", "molecule": "O=C(CC1CO1)NO", "product": "[NH]C(=O)CC1CO1 + [OH]", "bond_dissociation_enthalpy_kj_per_mol": 303.2}
{"substituent": "acetyl", "molecule": "CC(=O)CC(=O)NO", "product": "CC(=O)CC([NH])=O + [OH]", "bond_dissociation_enthalpy_kj_per_mol": 303.3}
{"substituent": "methoxycarbonyl", "molecule": "COC(=O)CC(=O)NO", "product": "COC(=O)CC([NH])=O + [OH]", "bond_dissociation_enthalpy_kj_per_mol": 304.2}
{"substituent": "phenoxy", "molecule": "O=C(COc1ccccc1)NO", "product": "[NH]C(=O)COc1ccccc1 + [OH]", "bond_dissociation_enthalpy_kj_per_mol": 304.3}
{"substituent": "methoxy", "molecule": "COCC(=O)NO", "product": "COCC([NH])=O + [OH]", "bond_dissociation_enthalpy_kj_per_mol": 304.8}
{"substituent": "fluoro", "molecule": "O=C(CF)NO", "product": "[NH]C(=O)CF + [OH]", "bond_dissociation_enthalpy_kj_per_mol": 305.2}

{"substituent": "tert-butyl", "molecule": "CC(C)(C)c1cccnc1 (3-tert-butylpyridine)", "product": "CC(C)(C)c1[c]ccnc1 + [H]", "bond_dissociation_enthalpy_kj_per_mol": 463.1}
{"substituent": "dimethylamino", "molecule": "CN(C)c1cccnc1 (3-dimethylaminopyridine)", "product": "CN(C)c1[c]ccnc1 + [H]", "bond_dissociation_enthalpy_kj_per_mol": 463.2}
{"substituent": "carbamoyl", "molecule": "NC(=O)c1cccnc1 (3-carbamoylpyridine)", "product": "NC(=O)c1[c]ccnc1 + [H]", "bond_dissociation_enthalpy_kj_per_mol": 464.0}
{"substituent": "isopropyl", "molecule": "CC(C)c1cccnc1 (3-isopropylpyridine)", "product": "CC(C)c1[c]ccnc1 + [H]", "bond_dissociation_enthalpy_kj_per_mol": 465.6}
{"substituent": "cyclopropyl", "molecule": "c1cncc(C2CC2)c1 (3-cyclopropylpyridine)", "product": "[c]1ccncc1C1CC1 + [H]", "bond_dissociation_enthalpy_kj_per_mol": 466.1}
{"substituent": "vinyl", "molecule": "C=Cc1cccnc1 (3-vinylpyridine)", "product": "C=Cc1[c]ccnc1 + [H]", "bond_dissociation_enthalpy_kj_per_mol": 466.7}
{"substituent": "methylthio", "molecule": "CSc1cccnc1 (3-methylthiopyridine)", "product": "CSc1[c]ccnc1 + [H]", "bond_dissociation_enthalpy_kj_per_mol": 467.0}
{"substituent": "methyl", "molecule": "Cc1cccnc1 (3-methylpyridine)", "product": "Cc1[c]ccnc1 + [H]", "bond_dissociation_enthalpy_kj_per_mol": 467.1}
{"substituent": "ethyl", "molecule": "CCc1cccnc1 (3-ethylpyridine)", "product": "CCc1[c]ccnc1 + [H]", "bond_dissociation_enthalpy_kj_per_mol": 467.4}
{"substituent": "acetyl", "molecule": "CC(=O)c1cccnc1 (3-acetylpyridine)", "product": "CC(=O)c1[c]ccnc1 + [H]", "bond_dissociation_enthalpy_kj_per_mol": 467.9}
{"substituent": "H", "molecule": "c1ccncc1 (pyridine)", "product": "[c]1ccncc1 + [H]", "bond_dissociation_enthalpy_kj_per_mol": 468.2}
{"substituent": "phenyl", "molecule": "c1ccc(-c2cccnc2)cc1 (3-phenylpyridine)", "product": "[c]1ccncc1-c1ccccc1 + [H]", "bond_dissociation_enthalpy_kj_per_mol": 468.6}
{"substituent": "aminomethyl", "molecule": "NCc1cccnc1 (3-aminomethylpyridine)", "product": "NCc1[c]ccnc1 + [H]", "bond_dissociation_enthalpy_kj_per_mol": 468.7}
{"substituent": "methoxy", "molecule": "COc1cccnc1 (3-methoxypyridine)", "product": "COc1[c]ccnc1 + [H]", "bond_dissociation_enthalpy_kj_per_mol": 468.8}
{"substituent": "benzyl", "molecule": "c1ccc(Cc2cccnc2)cc1 (3-benzylpyridine)", "product": "[c]1ccncc1Cc1ccccc1 + [H]", "bond_dissociation_enthalpy_kj_per_mol": 469.6}
{"substituent": "mercapto", "molecule": "Sc1cccnc1 (3-mercaptopyridine)", "product": "Sc1[c]ccnc1 + [H]", "bond_dissociation_enthalpy_kj_per_mol": 470.6}
{"substituent": "amino", "molecule": "Nc1cccnc1 (3-aminopyridine)", "product": "Nc1[c]ccnc1 + [H]", "bond_dissociation_enthalpy_kj_per_mol": 470.7}
{"substituent": "hydroxymethyl", "molecule": "OCc1cccnc1 (3-hydroxymethylpyridine)", "product": "OCc1[c]ccnc1 + [H]", "bond_dissociation_enthalpy_kj_per_mol": 470.8}
{"substituent": "acetoxy", "molecule": "CC(=O)Oc1cccnc1 (3-acetoxypyridine)", "product": "CC(=O)Oc1[c]ccnc1 + [H]", "bond_dissociation_enthalpy_kj_per_mol": 471.9}
{"substituent": "acetamido", "molecule": "CC(=O)Nc1cccnc1 (3-acetamidopyridine)", "product": "CC(=O)Nc1[c]ccnc1 + [H]", "bond_dissociation_enthalpy_kj_per_mol": 472.8}
{"substituent": "hydroxy", "molecule": "Oc1cccnc1 (3-hydroxypyridine)", "product": "Oc1[c]ccnc1 + [H]", "bond_dissociation_enthalpy_kj_per_mol": 473.0}
{"substituent": "formyl", "molecule": "O=Cc1cccnc1 (3-formylpyridine)", "product": "O=Cc1[c]ccnc1 + [H]", "bond_dissociation_enthalpy_kj_per_mol": 473.8}
{"substituent": "ethynyl", "molecule": "C#Cc1cccnc1 (3-ethynylpyridine)", "product": "C#Cc1[c]ccnc1 + [H]", "bond_dissociation_enthalpy_kj_per_mol": 474.2}
{"substituent": "methoxycarbonyl", "molecule": "COC(=O)c1cccnc1 (3-methoxycarbonylpyridine)", "product": "COC(=O)c1[c]ccnc1 + [H]", "bond_dissociation_enthalpy_kj_per_mol": 474.4}
{"substituent": "bromo", "molecule": "Brc1cccnc1 (3-bromopyridine)", "product": "Brc1[c]ccnc1 + [H]", "bond_dissociation_enthalpy_kj_per_mol": 474.6}
{"substituent": "trifluoromethyl", "molecule": "FC(F)(F)c1cccnc1 (3-trifluoromethylpyridine)", "product": "FC(F)(F)c1[c]ccnc1 + [H]", "bond_dissociation_enthalpy_kj_per_mol": 474.7}
{"substituent": "carboxy", "molecule": "O=C(O)c1cccnc1 (3-carboxypyridine)", "product": "O=C(O)c1[c]ccnc1 + [H]", "bond_dissociation_enthalpy_kj_per_mol": 475.0}
{"substituent": "methylsulfonyl", "molecule": "CS(=O)(=O)c1cccnc1 (3-methylsulfonylpyridine)", "product": "CS(=O)(=O)c1[c]ccnc1 + [H]", "bond_dissociation_enthalpy_kj_per_mol": 476.3}
{"substituent": "chloro", "molecule": "Clc1cccnc1 (3-chloropyridine)", "product": "Clc1[c]ccnc1 + [H]", "bond_dissociation_enthalpy_kj_per_mol": 476.5}
{"substituent": "cyano", "molecule": "N#Cc1cccnc1 (3-cyanopyridine)", "product": "N#Cc1[c]ccnc1 + [H]", "bond_dissociation_enthalpy_kj_per_mol": 476.6}
{"substituent": "fluoro", "molecule": "Fc1cccnc1 (3-fluoropyridine)", "product": "Fc1[c]ccnc1 + [H]", "bond_dissociation_enthalpy_kj_per_mol": 479.6}
{"substituent": "nitro", "molecule": "O=[N+]([O-])c1cccnc1 (3-nitropyridine)", "product": "O=[N+]([O-])c1[c]ccnc1 + [H]", "bond_dissociation_enthalpy_kj_per_mol": 482.2}